# Computed conformers (gas phase, atoms numbered as in the SMILES, hydrogens last, machine-learned potential, ±0.4 kJ/mol)

## COCc1ccc(C(C)C)cc1

conformer: shape, relative energy (kJ/mol)
- 1: C1-O2-C3-C4 -68°; O2-C3-C4-C5 132°; C6-C7-C8-C9 63°, 0.00
- 2: C1-O2-C3-C4 178°; O2-C3-C4-C5 -35°; C6-C7-C8-C9 62°, 2.55
- 3: C1-O2-C3-C4 178°; O2-C3-C4-C5 147°; C6-C7-C8-C9 62°, 2.63

## C#Cc1ccnc(SC)n1

- 1: N6-C7-S8-C9 -180°, 0.00
- 2: N6-C7-S8-C9 0°, 1.18

## C=C[C@@H](OC(=O)CC=O)c1ccc([N+](=O)[O-])cc1

- 1: C1-C2-C3-O4 115°; C2-C3-O4-C5 -94°; C3-O4-C5-O6 2°; O4-C5-C7-C8 76°; C5-C7-C8-O9 -2°, 0.00
- 2: C1-C2-C3-O4 122°; C2-C3-O4-C5 -166°; C3-O4-C5-O6 1°; O4-C5-C7-C8 74°; C5-C7-C8-O9 -2°, 0.44
- 3: C1-C2-C3-O4 0°; C2-C3-O4-C5 -160°; C3-O4-C5-O6 7°; O4-C5-C7-C8 81°; C5-C7-C8-O9 -1°, 1.79
- 4: C1-C2-C3-O4 0°; C2-C3-O4-C5 -158°; C3-O4-C5-O6 3°; O4-C5-C7-C8 -169°; C5-C7-C8-O9 139°, 1.83
- 5: C1-C2-C3-O4 -1°; C2-C3-O4-C5 -159°; C3-O4-C5-O6 2°; O4-C5-C7-C8 177°; C5-C7-C8-O9 -138°, 2.59

## O=C([SiH3])CCC(=O)C1CC1

- 1: O1-C2-C4-C5 -39°; C2-C4-C5-C6 -64°; C4-C5-C6-O7 3°; C5-C6-C8-C9 -143°, 0.00
- 2: O1-C2-C4-C5 18°; C2-C4-C5-C6 69°; C4-C5-C6-O7 6°; C5-C6-C8-C9 -147°, 0.06
- 3: O1-C2-C4-C5 -1°; C2-C4-C5-C6 -179°; C4-C5-C6-O7 0°; C5-C6-C8-C9 -145°, 3.82
- 4: O1-C2-C4-C5 0°; C2-C4-C5-C6 180°; C4-C5-C6-O7 0°; C5-C6-C8-C9 147°, 4.03
- 5: O1-C2-C4-C5 -6°; C2-C4-C5-C6 -70°; C4-C5-C6-O7 -30°; C5-C6-C8-C9 20°, 5.98

## OB(O)[C@@]12COCN[C@@H]1CC[C@@H](C(F)F)C2

- 1: H17-O1-B2-O3 3°; O1-B2-O3-H18 -173°; O1-B2-C4-C5 88°; C11-C12-C13-F14 -177°; B2 on C4 axial; C16 on C4 equatorial; C10 on C9 axial; B2 on C4 equatorial; C5 on C4 axial; N8 on C9 equatorial; C13 on C12 equatorial; hydrogen bond O3-H···N8 1.92 Å, 0.00
- 2: H17-O1-B2-O3 177°; O1-B2-O3-H18 169°; O1-B2-C4-C5 163°; C11-C12-C13-F14 -59°; B2 on C4 axial; C16 on C4 equatorial; C10 on C9 axial; B2 on C4 equatorial; C5 on C4 axial; N8 on C9 equatorial; C13 on C12 equatorial; hydrogen bond O3-H···O6 1.94 Å, 23.68
- 3: H17-O1-B2-O3 4°; O1-B2-O3-H18 -4°; O1-B2-C4-C5 30°; C11-C12-C13-F14 -60°; B2 on C4 axial; C16 on C4 equatorial; C10 on C9 axial; B2 on C4 equatorial; C5 on C4 axial; N8 on C9 equatorial; C13 on C12 equatorial, 33.14
- 4: H17-O1-B2-O3 0°; O1-B2-O3-H18 -3°; O1-B2-C4-C5 9°; C11-C12-C13-F14 -178°, 43.32

## OB(O)[C@@]12COCN[C@@H]1CC[C@H](C(F)F)C2

- 1: H17-O1-B2-O3 -180°; O1-B2-O3-H18 -1°; O1-B2-C4-C5 96°; C11-C12-C13-F14 175°; B2 on C4 equatorial; C16 on C4 axial; C10 on C9 equatorial; B2 on C4 axial; C5 on C4 equatorial; N8 on C9 axial; C13 on C12 equatorial, 0.00
- 2: H17-O1-B2-O3 1°; O1-B2-O3-H18 -180°; O1-B2-C4-C5 100°; C11-C12-C13-F14 -64°; B2 on C4 equatorial; C16 on C4 axial; C10 on C9 equatorial; B2 on C4 axial; C5 on C4 equatorial; N8 on C9 axial; C13 on C12 equatorial, 4.09
- 3: H17-O1-B2-O3 0°; O1-B2-O3-H18 0°; O1-B2-C4-C5 99°; C11-C12-C13-F14 58°; B2 on C4 equatorial; C16 on C4 axial; C10 on C9 equatorial; B2 on C4 axial; C5 on C4 equatorial; N8 on C9 axial; C13 on C12 equatorial, 10.40
- 4: H17-O1-B2-O3 0°; O1-B2-O3-H18 0°; O1-B2-C4-C5 7°; C11-C12-C13-F14 -58°; B2 on C4 equatorial; C16 on C4 axial; C10 on C9 equatorial; B2 on C4 axial; C5 on C4 equatorial; N8 on C9 axial; C13 on C12 equatorial, 19.17
- 5: H17-O1-B2-O3 2°; O1-B2-O3-H18 -1°; O1-B2-C4-C5 58°; C11-C12-C13-F14 57°, 32.55